**Isomers, computed (gas phase, 298.15 K, from a machine-learned potential, ±0.6 kcal/mol)**

**C7H7N5O3**

isomer,ΔH relative to the lowest isomer listed (kcal/mol)
Nc1cc(CO)c2nn(C(=O)O)nc2n1,0.0
O/N=C\c1c[nH]nc1OCc1nnco1,73.1
O/N=C\C#C[C@](O)(/C=N/O)c1ncn[nH]1,121.7

**C10H9NOS**

isomer,ΔH relative to the lowest isomer listed (kcal/mol)
CSc1cccc(C(=O)CC#N)c1,0.0
C=C/C=C(\S)C(=O)c1ccncc1,18.7
C#C[C@H](S)NC(=O)c1ccccc1,24.9
C#CC[C@H]1C(=O)N[C@@H]1c1cccs1,41.4